# Tautomeric equilibria (calculated, isolated molecules, 298.15 K, from a machine-learned potential, ±0.02 eV)

{"tautomer_a": "CC(=O)OC1CN(Br)CCO1", "tautomer_b": "C=C(O)OC1CN(Br)CCO1", "delta_h_a_to_b_ev": 1.164, "delta_g_a_to_b_ev": 1.201, "b_at_equilibrium": "<1"}
{"tautomer_a": "C=Cc1[nH]ccc1C(CO)C(N)=O", "tautomer_b": "CC=c1[nH]ccc1=C(CO)C(N)=O", "delta_h_a_to_b_ev": 0.744, "delta_g_a_to_b_ev": 0.734, "b_at_equilibrium": "<1"}
{"tautomer_a": "C=Cc1[nH]ccc1C(CO)C(N)=O", "tautomer_b": "CC=C1N=CC=C1C(CO)=C(N)O", "delta_h_a_to_b_ev": 1.213, "delta_g_a_to_b_ev": 1.231, "b_at_equilibrium": "<1"}
{"tautomer_a": "C=Cc1[nH]ccc1C(CO)C(N)=O", "tautomer_b": "CC=C1N=CC=C1C(CO)C(N)=O", "delta_h_a_to_b_ev": 0.414, "delta_g_a_to_b_ev": 0.410, "b_at_equilibrium": "<1"}
{"tautomer_a": "C=Cc1[nH]ccc1C(CO)C(N)=O", "tautomer_b": "C=Cc1[nH]ccc1C(CO)C(=N)O", "delta_h_a_to_b_ev": 0.566, "delta_g_a_to_b_ev": 0.578, "b_at_equilibrium": "<1"}
{"tautomer_a": "Nc1cccc(C(=O)NCC(=O)O)c1", "tautomer_b": "Nc1cccc(C(O)=NC=C(O)O)c1", "delta_h_a_to_b_ev": 1.380, "delta_g_a_to_b_ev": 1.400, "b_at_equilibrium": "<1"}
{"tautomer_a": "Nc1cccc(C(=O)NCC(=O)O)c1", "tautomer_b": "Nc1cccc(C(=O)NC=C(O)O)c1", "delta_h_a_to_b_ev": 0.840, "delta_g_a_to_b_ev": 0.890, "b_at_equilibrium": "<1"}
{"tautomer_a": "Nc1cccc(C(=O)NCC(=O)O)c1", "tautomer_b": "Nc1cccc(C(O)=NCC(=O)O)c1", "delta_h_a_to_b_ev": 0.589, "delta_g_a_to_b_ev": 0.634, "b_at_equilibrium": "<1"}